Relaxed molecules, calculated positions (pm). Atoms in the order of the SMILES, hydrogens last

C1: at (221.9, -276.9, 6.4)
O2: at (162.4, -181.1, 94.2)
C3: at (32.1, -156.3, 73.7)
C4: at (-17.9, -58.4, 178.1)
O5: at (-107.4, 37.3, 126.2)
C6: at (-57.5, 128.3, 37.2)
C7: at (-151.9, 215.0, -17.8)
C8: at (-112.1, 311.3, -109.1)
C9: at (21.7, 322.0, -146.5)
C10: at (114.8, 235.2, -91.5)
C11: at (76.3, 137.5, 0.5)
N12: at (-30.2, -213.8, -20.4)
C13: at (-169.9, -190.5, -42.3)
Cl14: at (-273.6, -242.7, 95.9)
H15: at (324.8, -286.1, 39.6)
H16: at (169.8, -372.0, 13.5)
H17: at (217.2, -241.7, -96.3)
H18: at (-74.2, -113.1, 253.4)
H19: at (68.3, -11.1, 225.3)
H20: at (-255.1, 205.4, 12.9)
H21: at (-185.7, 378.2, -151.1)
H22: at (52.6, 397.1, -217.7)
H23: at (218.9, 242.3, -119.8)
H24: at (150.9, 71.0, 41.3)
H25: at (-193.6, -86.0, -60.0)
H26: at (-202.7, -251.4, -125.6)

Bonds of each atom but hydrogen, with their lengths:
C1: O2 142.9, H15 108.5, H16 108.7, H17 108.7
O2: C1 142.9, C3 134.2
C3: O2 134.2, C4 151.6, N12 126.7
C4: C3 151.6, O5 140.9, H18 108.8, H19 109.1
O5: C4 140.9, C6 136.7
C6: O5 136.7, C7 139.5, C11 139.0
C7: C6 139.5, C8 138.5, H20 108.1
C8: C7 138.5, C9 139.3, H21 108.0
C9: C8 139.3, C10 138.7, H22 108.0
C10: C9 138.7, C11 139.6, H23 108.1
C11: C6 139.0, C10 139.6, H24 107.9
N12: C3 126.7, C13 143.3
C13: N12 143.3, Cl14 180.5, H25 108.6, H26 108.3
Cl14: C13 180.5

Double bond: C3=N12
Aromatic bonds: C6:C7, C6:C11, C7:C8, C8:C9, C9:C10, C10:C11

C3=N12 E: O2 and C13 on opposite sides

SMILES: CO/C(COc1ccccc1)=N/CCl

C1: at (-2.7, 40.6, -280.6)
C2: at (68.3, -17.6, -159.1)
C3: at (-18.5, -120.8, -89.1)
S4: at (58.4, -200.1, 54.1)
C5: at (74.1, -60.5, 167.8)
C6: at (-57.0, 2.8, 203.2)
C7: at (-64.4, 143.2, 243.3)
O8: at (-104.7, 102.7, 112.1)
H9: at (60.0, 113.8, -331.5)
H10: at (-27.8, -37.6, -352.3)
H11: at (-95.1, 90.2, -251.3)
H12: at (92.0, 62.9, -89.4)
H13: at (162.5, -64.2, -188.4)
H14: at (-40.3, -203.8, -156.6)
H15: at (-113.6, -76.9, -59.1)
H16: at (141.6, 14.9, 127.5)
H17: at (120.0, -102.9, 257.3)
H18: at (-134.2, -64.9, 238.0)
H19: at (-144.9, 176.3, 307.5)
H20: at (26.6, 201.8, 246.7)

Bonds of each atom but hydrogen, with their lengths:
C1: C2 152.3, H9 109.0, H10 109.0, H11 108.9
C2: C1 152.3, C3 151.9, H12 109.1, H13 109.1
C3: C2 151.9, S4 180.9, H14 109.2, H15 109.0
S4: C3 180.9, C5 180.7
C5: S4 180.7, C6 149.8, H16 108.9, H17 109.2
C6: C5 149.8, C7 146.2, O8 143.4, H18 108.4
C7: C6 146.2, O8 143.1, H19 108.2, H20 108.3
O8: C6 143.4, C7 143.1

SMILES: CCCSC[C@H]1CO1